One bond to hydrogen stretched or pressed, computed positions (bohr) and forces (hartree/bohr, ±0.00018). Atoms in the order of the SMILES, hydrogens last

molecule,bond,relaxed length (bohr),length (bohr),"force on H, away from its neighbour (hartree/bohr)",energy above the relaxed shape (hartree)
CN(C)[C@H](NCc1ccccc1)C(=O)O,C1–H16,2.057,1.810,0.1249,0.0136
C#CC/C(=N/C[S@](C)=O)OC,C8–H19,2.053,1.808,0.1255,0.0136
Cc1ccc(/C=C/C[SiH3])cc1,C1–H14,2.058,2.468,-0.0766,0.0193

**CN(C)[C@H](NCc1ccccc1)C(=O)O**

31
positions, forces
C 0.300 2.779 2.745 0.1112 -0.0024 0.0410
N 2.033 3.379 0.689 0.0028 0.0005 0.0011
C 4.638 3.373 1.605 0.0001 0.0003 -0.0013
C 1.706 1.661 -1.444 0.0002 -0.0006 0.0007
N 2.588 -0.899 -1.055 -0.0010 0.0002 0.0002
C 0.919 -2.808 -2.184 -0.0001 0.0001 0.0000
C -1.525 -3.008 -0.742 0.0003 0.0002 0.0004
C -3.822 -2.411 -1.874 0.0002 -0.0001 -0.0007
C -6.071 -2.552 -0.512 -0.0004 -0.0001 0.0003
C -6.034 -3.295 2.004 0.0001 -0.0001 0.0000
C -3.743 -3.903 3.151 -0.0005 -0.0001 0.0009
C -1.508 -3.755 1.789 0.0002 0.0000 -0.0007
C 2.893 2.898 -3.785 -0.0002 0.0006 -0.0005
O 3.848 1.723 -5.475 0.0001 -0.0002 0.0000
O 2.702 5.415 -3.795 0.0000 -0.0002 0.0000
H -1.404 2.803 2.135 -0.1174 0.0020 -0.0427
H 0.496 4.197 4.221 0.0018 -0.0002 0.0006
H 0.680 0.911 3.550 0.0021 0.0003 0.0009
H 4.840 4.818 3.053 -0.0001 -0.0001 0.0001
H 5.927 3.825 0.062 0.0001 -0.0001 0.0002
H 5.166 1.540 2.403 -0.0002 0.0000 0.0001
H -0.327 1.595 -1.813 -0.0003 0.0000 -0.0001
H 4.310 -1.083 -1.864 0.0008 -0.0001 -0.0003
H 0.521 -2.414 -4.177 0.0000 0.0000 0.0001
H 1.921 -4.605 -2.100 0.0001 -0.0002 -0.0001
H -3.853 -1.839 -3.839 0.0000 0.0001 0.0002
H -7.841 -2.082 -1.416 0.0000 0.0001 -0.0001
H -7.774 -3.408 3.066 0.0000 0.0000 0.0000
H -3.707 -4.491 5.109 0.0000 0.0001 -0.0005
H 0.277 -4.202 2.680 0.0002 0.0000 0.0002
H 2.082 5.836 -2.107 0.0000 0.0001 0.0001

**C#CC/C(=N/C[S@](C)=O)OC**

22
positions, forces
C 7.699 -0.235 0.580 0.0005 -0.0001 -0.0001
C 5.559 0.432 0.978 0.0005 -0.0002 -0.0001
C 2.955 1.226 1.440 0.0001 0.0006 -0.0002
C 1.096 0.080 -0.391 0.0001 -0.0010 0.0001
N -0.286 1.534 -1.715 -0.0004 0.0006 -0.0004
C -2.253 0.333 -3.141 -0.0001 -0.0006 -0.0006
S -4.975 -0.165 -1.040 0.0014 0.0001 -0.0017
C -5.614 3.116 -0.458 0.0875 -0.0028 -0.0823
O -3.959 -1.192 1.368 -0.0002 0.0001 0.0008
O 1.062 -2.450 -0.664 0.0000 0.0005 0.0000
C 1.418 -3.953 1.551 0.0001 0.0001 0.0004
H 9.589 -0.808 0.221 -0.0007 0.0002 0.0002
H 2.782 3.265 1.261 0.0000 -0.0002 0.0000
H 2.408 0.718 3.362 -0.0001 -0.0001 0.0003
H -1.785 -1.538 -3.865 -0.0001 0.0005 0.0001
H -2.907 1.546 -4.671 0.0000 -0.0002 0.0004
H -6.248 4.001 -2.204 0.0016 -0.0002 -0.0009
H -3.905 4.002 0.250 0.0014 0.0000 -0.0015
H -6.932 3.165 0.779 -0.0916 0.0032 0.0858
H -0.097 -3.564 2.886 0.0002 -0.0001 -0.0001
H 1.300 -5.897 0.917 0.0000 -0.0003 0.0000
H 3.268 -3.622 2.390 -0.0002 0.0000 -0.0002

**Cc1ccc(/C=C/C[SiH3])cc1**

25
positions, forces
C 7.071 -0.608 -4.911 0.0495 0.0370 0.0177
C 4.939 -0.291 -3.061 0.0041 0.0017 0.0006
C 5.392 -0.257 -0.467 -0.0014 -0.0001 0.0008
C 3.415 -0.015 1.243 0.0010 -0.0004 0.0004
C 0.915 0.215 0.425 -0.0004 0.0002 -0.0002
C -1.105 0.502 2.302 0.0007 -0.0003 0.0001
C -3.455 1.318 1.849 -0.0012 0.0004 -0.0002
C -5.497 1.474 3.796 0.0007 -0.0002 -0.0001
Si -7.879 -1.113 3.309 0.0001 -0.0001 0.0002
C 0.463 0.158 -2.177 0.0001 -0.0003 0.0003
C 2.442 -0.082 -3.881 0.0004 0.0003 -0.0011
H 6.485 -0.076 -6.810 0.0029 0.0024 0.0008
H 7.705 -2.568 -4.973 0.0034 0.0024 0.0014
H 9.010 0.783 -4.280 -0.0598 -0.0434 -0.0201
H 7.310 -0.417 0.223 0.0004 0.0002 -0.0001
H 3.813 0.012 3.251 -0.0001 0.0000 -0.0004
H -0.591 0.031 4.232 0.0000 0.0000 0.0002
H -3.984 1.852 -0.060 0.0001 -0.0001 0.0002
H -6.477 3.287 3.686 -0.0001 0.0004 0.0000
H -4.707 1.310 5.695 -0.0001 -0.0001 -0.0002
H -8.811 -1.026 0.680 -0.0002 0.0000 -0.0001
H -6.679 -3.589 3.756 0.0000 -0.0001 0.0000
H -10.048 -0.818 5.043 0.0001 0.0001 0.0000
H -1.452 0.273 -2.881 0.0001 0.0000 -0.0001
H 2.041 -0.122 -5.886 -0.0001 0.0001 -0.0001